Computed positions (Å), relaxed molecules. Atoms in the order of the SMILES, hydrogens last

21
C6H11NO3
C -2.000 3.291 -1.307
O -1.962 2.325 -0.248
C -0.968 1.432 -0.354
O -0.180 1.401 -1.260
C -0.960 0.501 0.839
N -0.146 -0.652 0.547
C 0.885 -0.839 1.260
C 1.819 -1.978 1.000
C 1.434 -2.793 -0.222
O 1.492 -2.033 -1.409
H -1.097 3.896 -1.294
H -2.874 3.901 -1.113
H -2.080 2.792 -2.268
H -0.605 1.076 1.704
H -1.985 0.192 1.041
H 1.141 -0.155 2.080
H 2.824 -1.567 0.868
H 1.858 -2.614 1.889
H 2.140 -3.613 -0.348
H 0.439 -3.221 -0.079
H 0.825 -1.343 -1.325

Bonds of each atom but hydrogen, with their lengths:
C1: O2 1.434, H11 1.087, H12 1.083, H13 1.086
O2: C1 1.434, C3 1.340
C3: O2 1.340, O4 1.201, C5 1.513
O4: C3 1.201
C5: C3 1.513, N6 1.441, H14 1.098, H15 1.089
N6: C5 1.441, C7 1.267
C7: N6 1.267, C8 1.496, H16 1.098
C8: C7 1.496, C9 1.518, H17 1.094, H18 1.094
C9: C8 1.518, O10 1.411, H19 1.089, H20 1.093
O10: C9 1.411, H21 0.963

Double bonds: C3=O4, N6=C7

SMILES: COC(=O)C/N=C/CCO

23
C11H9NO2
N -1.236 -3.955 -2.726
C -0.399 -3.402 -2.148
C 0.618 -2.699 -1.405
O 1.855 -2.946 -1.808
C 0.278 -1.872 -0.387
C 1.320 -1.182 0.360
O 2.511 -1.324 0.074
C 0.894 -0.270 1.485
C 0.038 0.854 0.957
C -1.316 0.941 1.272
C -2.100 1.962 0.745
C -1.535 2.906 -0.105
C -0.183 2.826 -0.423
C 0.598 1.807 0.104
H 2.432 -2.403 -1.213
H -0.763 -1.724 -0.145
H 0.329 -0.855 2.212
H 1.797 0.104 1.962
H -1.757 0.210 1.937
H -3.149 2.020 0.999
H -2.144 3.698 -0.517
H 0.262 3.558 -1.082
H 1.650 1.745 -0.148

Bonds of each atom but hydrogen, with their lengths:
N1: C2 1.158
C2: N1 1.158, C3 1.442
C3: C2 1.442, O4 1.324, C5 1.355
O4: C3 1.324, H15 0.991
C5: C3 1.355, C6 1.456, H16 1.079
C6: C5 1.456, O7 1.233, C8 1.510
O7: C6 1.233
C8: C6 1.510, C9 1.508, H17 1.091, H18 1.088
C9: C8 1.508, C10 1.393, C14 1.396
C10: C9 1.393, C11 1.391, H19 1.082
C11: C10 1.391, C12 1.390, H20 1.081
C12: C11 1.390, C13 1.391, H21 1.081
C13: C12 1.391, C14 1.388, H22 1.081
C14: C9 1.396, C13 1.388, H23 1.084

Double bonds: C3=C5, C6=O7
Triple bond: N1#C2
Aromatic bonds: C9:C10, C9:C14, C10:C11, C11:C12, C12:C13, C13:C14

SMILES: N#C/C(O)=C/C(=O)Cc1ccccc1

28
C9H16O3
C 3.093 1.013 -3.139
C 1.708 1.629 -3.013
C 0.655 0.614 -2.597
C 0.814 0.153 -1.175
O 1.506 0.659 -0.337
O 0.053 -0.959 -0.952
C -0.152 -1.439 0.349
O -0.171 -2.621 0.496
C -0.432 -0.421 1.420
C -1.403 -0.944 2.475
C -1.472 0.042 3.632
C -2.784 -1.179 1.877
H 3.090 0.204 -3.871
H 3.426 0.606 -2.185
H 3.823 1.752 -3.462
H 1.407 2.062 -3.967
H 1.726 2.440 -2.284
H -0.353 1.030 -2.672
H 0.668 -0.266 -3.240
H -0.812 0.497 0.967
H 0.529 -0.165 1.868
H -1.015 -1.897 2.841
H -2.155 -0.312 4.404
H -1.832 1.014 3.289
H -0.492 0.189 4.087
H -3.470 -1.565 2.631
H -3.199 -0.243 1.498
H -2.750 -1.897 1.059

Bonds of each atom but hydrogen, with their lengths:
C1: C2 1.521, H13 1.091, H14 1.089, H15 1.088
C2: C1 1.521, C3 1.521, H16 1.090, H17 1.091
C3: C2 1.521, C4 1.503, H18 1.093, H19 1.090
C4: C3 1.503, O5 1.199, O6 1.366
O5: C4 1.199
O6: C4 1.366, C7 1.402
C7: O6 1.402, O8 1.191, C9 1.504
O8: C7 1.191
C9: C7 1.504, C10 1.526, H20 1.092, H21 1.091
C10: C9 1.526, C11 1.522, C12 1.523, H22 1.092
C11: C10 1.522, H23 1.090, H24 1.092, H25 1.090
C12: C10 1.523, H26 1.090, H27 1.092, H28 1.089

Double bonds: C4=O5, C7=O8

SMILES: CCCC(=O)OC(=O)CC(C)C

31
C13H15FO2
C -3.516 -1.120 -2.284
C -3.295 -0.311 -1.252
C -2.212 -0.499 -0.231
O -2.701 -0.390 1.087
C -3.693 -1.351 1.414
O -1.584 -1.730 -0.459
C -0.414 -1.918 0.338
C 0.702 -1.018 -0.084
C 1.235 -0.098 0.727
C 2.324 0.830 0.403
C 2.564 1.913 1.252
C 3.567 2.838 0.983
C 4.335 2.659 -0.151
F 5.310 3.541 -0.423
C 4.141 1.592 -1.013
C 3.135 0.680 -0.728
H -2.910 -2.000 -2.437
H -4.306 -0.913 -2.992
H -3.901 0.574 -1.098
H -1.485 0.315 -0.301
H -3.327 -2.365 1.253
H -3.919 -1.207 2.466
H -4.598 -1.205 0.823
H -0.145 -2.963 0.191
H -0.648 -1.761 1.393
H 1.047 -1.128 -1.106
H 0.820 0.001 1.726
H 1.952 2.038 2.135
H 3.756 3.679 1.632
H 4.776 1.481 -1.880
H 2.992 -0.164 -1.386

Bonds of each atom but hydrogen, with their lengths:
C1: C2 1.330, H17 1.079, H18 1.081
C2: C1 1.330, C3 1.500, H19 1.084
C3: C2 1.500, O4 1.410, O6 1.401, H20 1.094
O4: C3 1.410, C5 1.419
C5: O4 1.419, H21 1.090, H22 1.086, H23 1.091
O6: C3 1.401, C7 1.428
C7: O6 1.428, C8 1.495, H24 1.089, H25 1.092
C8: C7 1.495, C9 1.337, H26 1.084
C9: C8 1.337, C10 1.467, H27 1.086
C10: C9 1.467, C11 1.397, C16 1.400
C11: C10 1.397, C12 1.391, H28 1.082
C12: C11 1.391, C13 1.381, H29 1.079
C13: C12 1.381, F14 1.343, C15 1.385
F14: C13 1.343
C15: C13 1.385, C16 1.387, H30 1.080
C16: C10 1.400, C15 1.387, H31 1.080

Double bonds: C1=C2, C8=C9
Aromatic bonds: C10:C11, C10:C16, C11:C12, C12:C13, C13:C15, C15:C16

SMILES: C=C[C@@H](OC)OC/C=C/c1ccc(F)cc1

17
C6H8N2O
C -2.336 1.768 1.343
C -1.899 1.171 0.236
C -1.175 -0.138 0.226
C 0.276 0.002 -0.153
N 1.000 1.039 -0.188
O 0.796 -1.210 -0.459
C 2.182 -1.183 -0.776
C 2.587 -2.560 -1.063
N 2.940 -3.635 -1.294
H -2.191 1.319 2.317
H -2.855 2.714 1.304
H -2.056 1.646 -0.725
H -1.634 -0.834 -0.476
H -1.218 -0.608 1.210
H 0.456 1.852 0.083
H 2.367 -0.549 -1.641
H 2.759 -0.789 0.058

Bonds of each atom but hydrogen, with their lengths:
C1: C2 1.331, H10 1.082, H11 1.080
C2: C1 1.331, C3 1.496, H12 1.083
C3: C2 1.496, C4 1.506, H13 1.090, H14 1.091
C4: C3 1.506, N5 1.265, O6 1.354
N5: C4 1.265, H15 1.015
O6: C4 1.354, C7 1.422
C7: O6 1.422, C8 1.464, H16 1.088, H17 1.088
C8: C7 1.464, N9 1.155
N9: C8 1.155

Double bonds: C1=C2, C4=N5
Triple bond: C8#N9

SMILES: C=CCC(=N)OCC#N

34
C14H18N2
C 0.131 -1.009 4.313
N 0.293 -1.459 2.945
C 1.441 -0.819 2.327
C -0.940 -1.314 2.155
C -1.342 0.111 1.885
C -1.594 0.598 0.670
C -1.513 -0.207 -0.594
C -0.602 0.445 -1.617
C 0.670 0.894 -1.260
C 1.521 1.459 -2.198
C 1.124 1.589 -3.531
N 2.004 2.102 -4.490
C -0.144 1.139 -3.896
C -0.991 0.577 -2.946
C -1.078 -1.621 -0.326
C -0.818 -2.105 0.888
H -0.735 -1.497 4.760
H 0.003 0.080 4.405
H 1.014 -1.287 4.888
H 1.364 0.279 2.313
H 2.338 -1.092 2.882
H 1.551 -1.169 1.302
H -1.719 -1.780 2.769
H -1.432 0.768 2.743
H -1.875 1.639 0.557
H -2.513 -0.237 -1.043
H 0.996 0.804 -0.232
H 2.505 1.799 -1.899
H 1.544 2.500 -5.292
H 2.690 2.736 -4.117
H -0.468 1.228 -4.924
H -1.973 0.238 -3.251
H -0.966 -2.259 -1.195
H -0.486 -3.130 1.007

Bonds of each atom but hydrogen, with their lengths:
C1: N2 1.449, H17 1.090, H18 1.100, H19 1.090
N2: C1 1.449, C3 1.452, C4 1.472
C3: N2 1.452, H20 1.101, H21 1.090, H22 1.089
C4: N2 1.472, C5 1.505, C16 1.499, H23 1.096
C5: C4 1.505, C6 1.333, H24 1.084
C6: C5 1.333, C7 1.501, H25 1.084
C7: C6 1.501, C8 1.517, C15 1.503, H26 1.097
C8: C7 1.517, C9 1.395, C14 1.391
C9: C8 1.395, C10 1.387, H27 1.082
C10: C9 1.387, C11 1.397, H28 1.083
C11: C10 1.397, N12 1.399, C13 1.394
N12: C11 1.399, H29 1.007, H30 1.006
C13: C11 1.394, C14 1.391, H31 1.082
C14: C8 1.391, C13 1.391, H32 1.083
C15: C7 1.503, C16 1.333, H33 1.084
C16: C4 1.499, C15 1.333, H34 1.084

Double bonds: C5=C6, C15=C16
Aromatic bonds: C8:C9, C8:C14, C9:C10, C10:C11, C11:C13, C13:C14

SMILES: CN(C)[C@H]1C=C[C@@H](c2ccc(N)cc2)C=C1

15
C4H8O3
O 1.912 -0.073 1.010
C 1.391 -1.157 1.091
C -0.083 -1.402 0.867
O -0.787 -0.244 0.556
C -0.734 0.127 -0.821
C -0.677 1.631 -0.893
O 0.572 2.137 -0.483
H 1.981 -2.052 1.355
H -0.488 -1.809 1.799
H -0.191 -2.186 0.107
H 0.157 -0.292 -1.296
H -1.624 -0.255 -1.330
H -0.832 1.948 -1.924
H -1.490 2.039 -0.284
H 0.892 1.588 0.244

Bonds of each atom but hydrogen, with their lengths:
O1: C2 1.205
C2: O1 1.205, C3 1.511, H8 1.104
C3: C2 1.511, O4 1.390, H9 1.095, H10 1.097
O4: C3 1.390, C5 1.427
C5: O4 1.427, C6 1.507, H11 1.093, H12 1.094
C6: C5 1.507, O7 1.409, H13 1.090, H14 1.095
O7: C6 1.409, H15 0.966

Double bond: O1=C2

SMILES: O=CCOCCO

25
C10H12O2S
C -1.124 -4.570 1.244
O -0.792 -3.224 0.893
C 0.462 -2.863 1.214
O 1.254 -3.593 1.757
C 0.748 -1.478 0.821
C 1.937 -0.828 1.020
C 1.913 0.497 0.524
C 0.711 0.839 -0.044
C 0.333 2.137 -0.660
C -0.941 2.886 -0.185
C -1.145 3.359 -1.640
C -0.258 2.180 -2.092
S -0.400 -0.474 0.031
H -1.026 -4.716 2.316
H -2.152 -4.706 0.930
H -0.468 -5.267 0.728
H 2.777 -1.303 1.500
H 2.746 1.181 0.579
H 1.192 2.806 -0.599
H -0.823 3.631 0.598
H -1.711 2.172 0.108
H -0.652 4.313 -1.817
H -2.162 3.405 -2.021
H 0.435 2.329 -2.918
H -0.856 1.289 -2.282

Bonds of each atom but hydrogen, with their lengths:
C1: O2 1.430, H14 1.086, H15 1.083, H16 1.087
O2: C1 1.430, C3 1.344
C3: O2 1.344, O4 1.206, C5 1.468
O4: C3 1.206
C5: C3 1.468, C6 1.370, S13 1.718
C6: C5 1.370, C7 1.415, H17 1.078
C7: C6 1.415, C8 1.373, H18 1.079
C8: C7 1.373, C9 1.486, S13 1.722
C9: C8 1.486, C10 1.552, C12 1.550, H19 1.090
C10: C9 1.552, C11 1.543, H20 1.087, H21 1.090
C11: C10 1.543, C12 1.543, H22 1.088, H23 1.087
C12: C9 1.550, C11 1.543, H24 1.088, H25 1.090
S13: C5 1.718, C8 1.722

Double bond: C3=O4
Aromatic bonds: C5:C6, C5:S13, C6:C7, C7:C8, C8:S13

SMILES: COC(=O)c1ccc(C2CCC2)s1